Computed conformers of CC#C[C@H]1C(=O)OC[C@H]1C(F)F (gas phase, atoms numbered as in the SMILES, hydrogens last, ±0.4 kJ/mol)

| conformer | shape | energy above the lowest (kJ/mol) |
| --- | --- | --- |
| 1 | C8-C9-C10-F11 -58° | 0.00 |
| 2 | C8-C9-C10-F11 -66° | 2.34 |
| 3 | C8-C9-C10-F11 -168° | 7.59 |
| 4 | C8-C9-C10-F11 42° | 9.18 |
| 5 | C8-C9-C10-F11 68° | 15.07 |